Bond dissociation enthalpies of C=Cc1ccnc(C(=O)OC)n1 (computed, isolated molecules, 298.15 K, from a machine-learned potential, ±0.5 kcal/mol)

bond	radicals formed	bond dissociation enthalpy (kcal/mol)
C-O	C=Cc1ccnc(C([O])=O)n1 + methyl radical ([CH3])	86.0
C-C	C=Cc1ccn[c]n1 + CO[C]=O	97.5
C-O	C=Cc1ccnc([C]=O)n1 + methoxy radical (C[O])	98.6
C-H	[CH2]OC(=O)c1nccc(C=C)n1 + hydrogen atom ([H])	99.0
C-H	C=Cc1c[c]nc(C(=O)OC)n1 + hydrogen atom ([H])	107.0
C-H	C=[C]c1ccnc(C(=O)OC)n1 + hydrogen atom ([H])	111.4
C-H	[CH]=Cc1ccnc(C(=O)OC)n1 + hydrogen atom ([H])	111.9
C-C	vinyl radical ([CH]=C) + COC(=O)c1n[c]ccn1	112.9
C-H	C=Cc1[c]cnc(C(=O)OC)n1 + hydrogen atom ([H])	114.4